Calculated enthalpies of homolysis (isolated molecules, 298.15 K, machine-learned potential, ±0.019 eV)

[O-][N+]#CC1CO1:

| bond | radicals formed | enthalpy of homolysis (eV) |
| --- | --- | --- |
| C-H | [O-][N+]#C[C]1CO1 + [H] | 4.167 |
| C-C | [C]#[N+][O-] + [CH]1CO1 | 4.261 |
| C-H | [O-][N+]#CC1[CH]O1 + [H] | 4.520 |

FC(F)c1ccnnc1:

| bond | radicals formed | enthalpy of homolysis (eV) |
| --- | --- | --- |
| C-H | F[C](F)c1ccnnc1 + [H] | 4.010 |
| C-C | F[CH]F + [c]1ccnnc1 | 4.449 |
| C-F | [F] + F[CH]c1ccnnc1 | 4.596 |
| C-H | FC(F)c1[c]nncc1 + [H] | 4.723 |
| C-H | FC(F)c1c[c]nnc1 + [H] | 4.737 |
| C-H | FC(F)c1[c]cnnc1 + [H] | 4.870 |

C#CCSCO:

| bond | radicals formed | enthalpy of homolysis (eV) |
| --- | --- | --- |
| C-S | C#C[CH2] + OC[S] | 2.701 |
| C-S | C#CC[S] + [CH2]O | 3.203 |
| C-H | C#C[CH]SCO + [H] | 3.588 |
| C-O | C#CCS[CH2] + [OH] | 3.864 |
| C-H | C#CCS[CH]O + [H] | 4.043 |
| O-H | C#CCSC[O] + [H] | 4.553 |
| C-C | [C]#C + [CH2]SCO | 5.094 |
| C-H | [C]#CCSCO + [H] | 5.784 |

Cc1ccnc(Cl)c1:

| bond | radicals formed | enthalpy of homolysis (eV) |
| --- | --- | --- |
| C-H | [CH2]c1ccnc(Cl)c1 + [H] | 3.949 |
| C-Cl | Cc1c[c]ncc1 + [Cl] | 4.036 |
| C-C | [CH3] + Clc1c[c]ccn1 | 4.516 |
| C-H | Cc1c[c]nc(Cl)c1 + [H] | 4.695 |
| C-H | Cc1[c]cnc(Cl)c1 + [H] | 4.947 |
| C-H | Cc1[c]c(Cl)ncc1 + [H] | 4.962 |